**Isomers (computed, gas phase, 298.15 K)**

**C6H7FO2 (±0.008 eV)**

| isomer | ΔH relative to the lowest isomer listed (eV) |
| --- | --- |
| CC(=O)/C=C\[C@@H](F)C=O | 0.037 |
| CC(=O)/C=C/[C@@H](F)C=O | 0.000 |

**C10H12O2 (±0.01 eV)**

| isomer | ΔH relative to the lowest isomer listed (eV) |
| --- | --- |
| C=CCCO/C=C\c1ccco1 | 0.017 |
| C=CCCO/C=C/c1ccco1 | 0.000 |

**C12H20S2 (±0.01 eV)**

| isomer | ΔH relative to the lowest isomer listed (eV) |
| --- | --- |
| C1CC[C@@]23CCCS[C@@H]2CCS[C@H]3C1 | 0.253 |
| C1CC[C@@]23CCCS[C@H]2CCS[C@H]3C1 | 0.024 |
| C1CC[C@@]23CCCS[C@@H]2CCS[C@@H]3C1 | 0.000 |
| C1CC[C@@]23CCCS[C@H]2CCS[C@@H]3C1 | 0.393 |

**C12H16N2O (±0.03 eV)**

| isomer | ΔH relative to the lowest isomer listed (eV) |
| --- | --- |
| C=C(C)C/C(=N\Cc1ccncc1)OC | 0.924 |
| C=C(CN)CO/C=C\c1ccc(N)cc1 | 1.129 |
| N#C[C@@](N)(CCCO)Cc1ccccc1 | 0.000 |
| CN(C)[C@@H](C=O)/C=C/c1ccc(N)cc1 | 0.877 |

**C17H26FN3 (±0.013 eV)**

| isomer | ΔH relative to the lowest isomer listed (eV) |
| --- | --- |
| Cc1cc(N[C@@H](C)[C@@H]2CCNCN2)c2c(c1F)CCCC2 | 0.014 |
| Cc1cc(N[C@@H](C)[C@H]2CCNCN2)c2c(c1F)CCCC2 | 0.000 |

**C11H19N5O3S (±0.013 eV)**

| isomer | ΔH relative to the lowest isomer listed (eV) |
| --- | --- |
| NC[C@@H]1CNCC[C@@H](S(=O)(=O)[C@H](O)c2cnncn2)C1 | 0.136 |
| NC[C@@H]1CNCC[C@@H](S(=O)(=O)[C@@H](O)c2cnncn2)C1 | 0.000 |
| NC[C@@H]1CNCC[C@H](S(=O)(=O)[C@@H](O)c2cnncn2)C1 | 0.118 |
| NC[C@@H]1CNCC[C@H](S(=O)(=O)[C@H](O)c2cnncn2)C1 | 0.068 |

**C10H13NO (±0.01 eV)**

| isomer | ΔH relative to the lowest isomer listed (eV) |
| --- | --- |
| OCC/C=C/Cc1ccncc1 | 0.000 |
| OCC/C=C\Cc1ccncc1 | 0.011 |

**C9H6F3NO2 (±0.03 eV)**

| isomer | ΔH relative to the lowest isomer listed (eV) |
| --- | --- |
| Nc1ccc(C(=O)C(=O)C(F)(F)F)cc1 | 0.000 |
| O=[N+]([O-])c1ccc(/C=C/C(F)(F)F)cc1 | 2.511 |